# Calculated bond lengths and angles of C=CCOC/C=C/Br (gas phase, atoms numbered as in the SMILES, hydrogens last)

{"bond": "C1=C2", "length_angstrom": 1.331}
{"bond": "C2-C3", "length_angstrom": 1.497}
{"bond": "C3-O4", "length_angstrom": 1.419}
{"bond": "O4-C5", "length_angstrom": 1.408}
{"bond": "C5-C6", "length_angstrom": 1.493}
{"bond": "C6=C7", "length_angstrom": 1.326}
{"bond": "C7-Br8", "length_angstrom": 1.885}
{"bond": "C1-H9", "length_angstrom": 1.082}
{"bond": "C1-H10", "length_angstrom": 1.080}
{"bond": "C2-H11", "length_angstrom": 1.084}
{"bond": "C3-H12", "length_angstrom": 1.089}
{"bond": "C3-H13", "length_angstrom": 1.096}
{"bond": "C5-H14", "length_angstrom": 1.099}
{"bond": "C5-H15", "length_angstrom": 1.096}
{"bond": "C6-H16", "length_angstrom": 1.083}
{"bond": "C7-H17", "length_angstrom": 1.077}

{"angle": "C1-C2-C3", "value_degrees": 123.7}
{"angle": "C2-C3-O4", "value_degrees": 112.3}
{"angle": "C3-O4-C5", "value_degrees": 112.2}
{"angle": "O4-C5-C6", "value_degrees": 110.3}
{"angle": "C5-C6-C7", "value_degrees": 123.2}
{"angle": "C6-C7-Br8", "value_degrees": 121.9}